Bond dissociation enthalpies of O=C1CC(O)CN1Cl, calculated (gas phase, 298.15 K, from a machine-learned potential, ±0.5 kcal/mol)

| bond | radicals formed | bond dissociation enthalpy (kcal/mol) |
| --- | --- | --- |
| Cl-N | O=C1CC(O)C[N]1 + chlorine atom, [Cl] | 63.8 |
| C-O | O=C1C[CH]CN1Cl + hydroxyl radical, [OH] | 94.1 |
| C-H | O=C1CC(O)[CH]N1Cl + hydrogen atom, [H] | 94.6 |
| C-H | O=C1C[C](O)CN1Cl + hydrogen atom, [H] | 95.6 |
| C-H | O=C1[CH]C(O)CN1Cl + hydrogen atom, [H] | 96.9 |
| O-H | [O]C1CC(=O)N(Cl)C1 + hydrogen atom, [H] | 106.9 |